A distorted molecule, calculated positions (Å) and forces (kcal/mol/Å, ±0.2). Atoms in the order of the SMILES, hydrogens last

CS(=O)(=O)C[C@H](CC=O)c1ccncc1

Energy above the relaxed shape: 147.6 kcal/mol

28
positions, forces
C 1.235 -0.264 3.126 224.7 196.5 -24.5
S 2.175 -0.429 1.503 88.2 168.4 44.3
O 3.416 0.454 1.652 -75.8 -53.3 -9.1
O 2.373 -1.777 1.260 3.4 -90.5 -24.5
C 1.221 0.434 0.159 -52.2 2.5 196.7
C -0.100 -0.182 0.087 -98.5 -28.1 -44.8
C -0.034 -1.707 -0.499 148.5 122.7 62.6
C -0.159 -2.569 0.569 22.8 -152.4 165.2
O -0.579 -2.392 1.735 5.1 14.7 -62.4
C -0.812 0.635 -0.984 -77.2 31.3 1.0
C -2.026 1.380 -0.634 80.3 -32.2 11.5
C -2.573 2.240 -1.618 63.8 -118.4 170.9
N -2.270 2.241 -2.779 39.0 44.2 -189.7
C -1.183 1.620 -3.137 69.2 -67.5 -34.9
C -0.437 0.720 -2.363 -69.7 51.7 86.1
H 1.207 0.845 3.298 -13.8 -30.2 -0.6
H 1.927 -0.711 3.746 31.3 -21.1 33.8
H 0.536 -0.775 2.931 -242.4 -150.0 -40.2
H 1.820 0.549 -0.592 74.4 3.0 -108.9
H 1.087 1.420 0.664 6.8 -9.7 -12.9
H -0.881 -0.124 1.046 64.5 -6.6 -49.5
H 1.048 -1.825 -0.876 -48.0 -5.3 -8.2
H -0.825 -1.936 -0.996 -103.2 -21.5 -106.3
H 0.284 -3.719 0.503 -23.5 57.6 -18.6
H -2.379 1.291 0.438 3.9 10.3 -34.7
H -3.361 2.584 -1.249 -160.4 94.9 47.8
H -0.788 1.617 -4.147 -17.0 16.9 -8.9
H 0.425 0.223 -2.547 55.9 -28.1 -41.2

Bond to hydrogen, length, relaxed length, force on H away from its neighbour:
C1–H16 1.123 1.086 -29.6
C1–H17 1.031 1.088 50.5
C1–H18 0.888 1.087 286.1
C5–H19 0.967 1.093 131.0
C5–H20 1.116 1.090 -15.2
C6–H21 1.238 1.091 -79.3
C7–H22 1.152 1.090 -41.9
C7–H23 0.962 1.094 144.9
C8–H24 1.234 1.101 -61.1
C11–H25 1.132 1.082 -34.9
C12–H26 0.936 1.081 188.8
C14–H27 1.084 1.082 2.1
C15–H28 1.012 1.082 68.9